Computed conformers of CC(C)[C@]12CCCCC[C@H]1[C@H](NN)NCC2 (gas phase, atoms numbered as in the SMILES, hydrogens last, ±0.4 kJ/mol)

conformer	shape	ΔE (kJ/mol)
1	C1-C2-C4-C5 -174°; C10-C11-N12-N13 -177°; C11-N12-N13-H37 27°; hydrogen bond N13-H···N14 2.25 Å	0.00
2	C1-C2-C4-C5 -61°; C10-C11-N12-N13 74°; C11-N12-N13-H37 30°	0.21
3	C1-C2-C4-C5 -174°; C10-C11-N12-N13 72°; C11-N12-N13-H37 -159°	1.74
4	C1-C2-C4-C5 -48°; C10-C11-N12-N13 177°; C11-N12-N13-H37 -148°; C2 on C4 axial; C5 on C4 equatorial; C9 on C10 axial; N12 on C11 axial	1.79
5	C1-C2-C4-C5 -180°; C10-C11-N12-N13 -79°; C11-N12-N13-H37 84°; hydrogen bond N13-H···N14 2.27 Å	2.85